## Effects of one substituent, calculated (gas phase, 298.15 K, machine-learned potential, ±2 kJ/mol)

### Bond dissociation enthalpy

{"substituent": "bromo", "molecule": "C=CC(Br)OC(=O)CC=O", "product": "C=[C]C(Br)OC(=O)CC=O + [H]", "bond_dissociation_enthalpy_kj_per_mol": 458}
{"substituent": "4-aminophenyl", "molecule": "C=CC(OC(=O)CC=O)c1ccc(N)cc1", "product": "C=[C]C(OC(=O)CC=O)c1ccc(N)cc1 + [H]", "bond_dissociation_enthalpy_kj_per_mol": 458}
{"substituent": "2-oxopropyl", "molecule": "C=CC(CC(C)=O)OC(=O)CC=O", "product": "C=[C]C(CC(C)=O)OC(=O)CC=O + [H]", "bond_dissociation_enthalpy_kj_per_mol": 458}
{"substituent": "H", "molecule": "C=CCOC(=O)CC=O", "product": "C=[C]COC(=O)CC=O + [H]", "bond_dissociation_enthalpy_kj_per_mol": 460}
{"substituent": "dimethylamino", "molecule": "C=CC(OC(=O)CC=O)N(C)C", "product": "C=[C]C(OC(=O)CC=O)N(C)C + [H]", "bond_dissociation_enthalpy_kj_per_mol": 460}
{"substituent": "fluoromethyl", "molecule": "C=CC(CF)OC(=O)CC=O", "product": "C=[C]C(CF)OC(=O)CC=O + [H]", "bond_dissociation_enthalpy_kj_per_mol": 461}
{"substituent": "methylsulfonyl", "molecule": "C=CC(OC(=O)CC=O)S(C)(=O)=O", "product": "C=[C]C(OC(=O)CC=O)S(C)(=O)=O + [H]", "bond_dissociation_enthalpy_kj_per_mol": 464}
{"substituent": "methoxycarbonyl", "molecule": "C=CC(OC(=O)CC=O)C(=O)OC", "product": "C=[C]C(OC(=O)CC=O)C(=O)OC + [H]", "bond_dissociation_enthalpy_kj_per_mol": 465}
{"substituent": "hydroxy", "molecule": "C=CC(O)OC(=O)CC=O", "product": "C=[C]C(O)OC(=O)CC=O + [H]", "bond_dissociation_enthalpy_kj_per_mol": 468}

{"substituent": "carbamoyl", "molecule": "NC(=O)c1ccccc1O", "product": "NC(=O)c1[c]cccc1O + [H]", "bond_dissociation_enthalpy_kj_per_mol": 461}
{"substituent": "tert-butyl", "molecule": "CC(C)(C)c1ccccc1O", "product": "CC(C)(C)c1[c]cccc1O + [H]", "bond_dissociation_enthalpy_kj_per_mol": 463}
{"substituent": "acetyl", "molecule": "CC(=O)c1ccccc1O", "product": "CC(=O)c1[c]cccc1O + [H]", "bond_dissociation_enthalpy_kj_per_mol": 467}
{"substituent": "isopropyl", "molecule": "CC(C)c1ccccc1O", "product": "CC(C)c1[c]cccc1O + [H]", "bond_dissociation_enthalpy_kj_per_mol": 468}
{"substituent": "aminomethyl", "molecule": "NCc1ccccc1O", "product": "NCc1[c]cccc1O + [H]", "bond_dissociation_enthalpy_kj_per_mol": 469}
{"substituent": "dimethylamino", "molecule": "CN(C)c1ccccc1O", "product": "CN(C)c1[c]cccc1O + [H]", "bond_dissociation_enthalpy_kj_per_mol": 470}
{"substituent": "benzyl", "molecule": "Oc1ccccc1Cc1ccccc1", "product": "Oc1ccc[c]c1Cc1ccccc1 + [H]", "bond_dissociation_enthalpy_kj_per_mol": 470}
{"substituent": "hydroxymethyl", "molecule": "OCc1ccccc1O", "product": "OCc1[c]cccc1O + [H]", "bond_dissociation_enthalpy_kj_per_mol": 470}
{"substituent": "ethyl", "molecule": "CCc1ccccc1O", "product": "CCc1[c]cccc1O + [H]", "bond_dissociation_enthalpy_kj_per_mol": 471}
{"substituent": "vinyl", "molecule": "C=Cc1ccccc1O", "product": "C=Cc1[c]cccc1O + [H]", "bond_dissociation_enthalpy_kj_per_mol": 471}
{"substituent": "methyl", "molecule": "Cc1ccccc1O", "product": "Cc1[c]cccc1O + [H]", "bond_dissociation_enthalpy_kj_per_mol": 471}
{"substituent": "H", "molecule": "phenol (Oc1ccccc1)", "product": "Oc1c[c]ccc1 + [H]", "bond_dissociation_enthalpy_kj_per_mol": 471}
{"substituent": "acetamido", "molecule": "CC(=O)Nc1ccccc1O", "product": "CC(=O)Nc1[c]cccc1O + [H]", "bond_dissociation_enthalpy_kj_per_mol": 472}
{"substituent": "cyclopropyl", "molecule": "Oc1ccccc1C1CC1", "product": "Oc1ccc[c]c1C1CC1 + [H]", "bond_dissociation_enthalpy_kj_per_mol": 472}
{"substituent": "methoxy", "molecule": "COc1ccccc1O", "product": "COc1[c]cccc1O + [H]", "bond_dissociation_enthalpy_kj_per_mol": 472}
{"substituent": "phenyl", "molecule": "Oc1ccccc1-c1ccccc1", "product": "Oc1ccc[c]c1-c1ccccc1 + [H]", "bond_dissociation_enthalpy_kj_per_mol": 472}
{"substituent": "trifluoromethyl", "molecule": "Oc1ccccc1C(F)(F)F", "product": "Oc1ccc[c]c1C(F)(F)F + [H]", "bond_dissociation_enthalpy_kj_per_mol": 473}
{"substituent": "methylthio", "molecule": "CSc1ccccc1O", "product": "CSc1[c]cccc1O + [H]", "bond_dissociation_enthalpy_kj_per_mol": 473}
{"substituent": "amino", "molecule": "Nc1ccccc1O", "product": "Nc1[c]cccc1O + [H]", "bond_dissociation_enthalpy_kj_per_mol": 473}
{"substituent": "formyl", "molecule": "O=Cc1ccccc1O", "product": "O=Cc1[c]cccc1O + [H]", "bond_dissociation_enthalpy_kj_per_mol": 473}
{"substituent": "hydroxy", "molecule": "Oc1ccccc1O", "product": "Oc1[c]cccc1O + [H]", "bond_dissociation_enthalpy_kj_per_mol": 474}
{"substituent": "mercapto", "molecule": "Oc1ccccc1S", "product": "Oc1ccc[c]c1S + [H]", "bond_dissociation_enthalpy_kj_per_mol": 474}
{"substituent": "methoxycarbonyl", "molecule": "COC(=O)c1ccccc1O", "product": "COC(=O)c1[c]cccc1O + [H]", "bond_dissociation_enthalpy_kj_per_mol": 474}
{"substituent": "carboxy", "molecule": "O=C(O)c1ccccc1O", "product": "O=C(O)c1[c]cccc1O + [H]", "bond_dissociation_enthalpy_kj_per_mol": 475}
{"substituent": "bromo", "molecule": "Oc1ccccc1Br", "product": "Oc1ccc[c]c1Br + [H]", "bond_dissociation_enthalpy_kj_per_mol": 476}
{"substituent": "ethynyl", "molecule": "C#Cc1ccccc1O", "product": "C#Cc1[c]cccc1O + [H]", "bond_dissociation_enthalpy_kj_per_mol": 476}
{"substituent": "methylsulfonyl", "molecule": "CS(=O)(=O)c1ccccc1O", "product": "CS(=O)(=O)c1[c]cccc1O + [H]", "bond_dissociation_enthalpy_kj_per_mol": 477}
{"substituent": "chloro", "molecule": "Oc1ccccc1Cl", "product": "Oc1ccc[c]c1Cl + [H]", "bond_dissociation_enthalpy_kj_per_mol": 478}
{"substituent": "acetoxy", "molecule": "CC(=O)Oc1ccccc1O", "product": "CC(=O)Oc1[c]cccc1O + [H]", "bond_dissociation_enthalpy_kj_per_mol": 478}
{"substituent": "cyano", "molecule": "N#Cc1ccccc1O", "product": "N#Cc1[c]cccc1O + [H]", "bond_dissociation_enthalpy_kj_per_mol": 479}
{"substituent": "fluoro", "molecule": "Oc1ccccc1F", "product": "Oc1ccc[c]c1F + [H]", "bond_dissociation_enthalpy_kj_per_mol": 481}
{"substituent": "nitro", "molecule": "O=[N+]([O-])c1ccccc1O", "product": "O=[N+]([O-])c1[c]cccc1O + [H]", "bond_dissociation_enthalpy_kj_per_mol": 481}

### Hydrolysis of the C(=O)-N bond with O

{"substituent": "fluoro", "molecule": "O=C(CC(F)(F)F)NCF", "product": "NCF + O=C(O)CC(F)(F)F", "reaction_enthalpy_kj_per_mol": 9}
{"substituent": "chloro", "molecule": "O=C(CC(F)(F)F)NCCl", "product": "NCCl + O=C(O)CC(F)(F)F", "reaction_enthalpy_kj_per_mol": 12}
{"substituent": "bromo", "molecule": "O=C(CC(F)(F)F)NCBr", "product": "NCBr + O=C(O)CC(F)(F)F", "reaction_enthalpy_kj_per_mol": 12}
{"substituent": "cyano", "molecule": "N#CCNC(=O)CC(F)(F)F", "product": "N#CCN + O=C(O)CC(F)(F)F", "reaction_enthalpy_kj_per_mol": 18}
{"substituent": "trifluoromethyl", "molecule": "O=C(CC(F)(F)F)NCC(F)(F)F", "product": "NCC(F)(F)F + O=C(O)CC(F)(F)F", "reaction_enthalpy_kj_per_mol": 20}
{"substituent": "nitro", "molecule": "O=C(CC(F)(F)F)NC[N+](=O)[O-]", "product": "NC[N+](=O)[O-] + O=C(O)CC(F)(F)F", "reaction_enthalpy_kj_per_mol": 20}
{"substituent": "methoxy", "molecule": "COCNC(=O)CC(F)(F)F", "product": "COCN + O=C(O)CC(F)(F)F", "reaction_enthalpy_kj_per_mol": 25}
{"substituent": "acetoxy", "molecule": "CC(=O)OCNC(=O)CC(F)(F)F", "product": "CC(=O)OCN + O=C(O)CC(F)(F)F", "reaction_enthalpy_kj_per_mol": 26}
{"substituent": "ethynyl", "molecule": "C#CCNC(=O)CC(F)(F)F", "product": "C#CCN + O=C(O)CC(F)(F)F", "reaction_enthalpy_kj_per_mol": 26}
{"substituent": "methylsulfonyl", "molecule": "CS(=O)(=O)CNC(=O)CC(F)(F)F", "product": "CS(=O)(=O)CN + O=C(O)CC(F)(F)F", "reaction_enthalpy_kj_per_mol": 27}
{"substituent": "mercapto", "molecule": "O=C(CC(F)(F)F)NCS", "product": "NCS + O=C(O)CC(F)(F)F", "reaction_enthalpy_kj_per_mol": 28}
{"substituent": "carboxy", "molecule": "O=C(O)CNC(=O)CC(F)(F)F", "product": "NCC(=O)O + O=C(O)CC(F)(F)F", "reaction_enthalpy_kj_per_mol": 29}
{"substituent": "hydroxy", "molecule": "O=C(CC(F)(F)F)NCO", "product": "NCO + O=C(O)CC(F)(F)F", "reaction_enthalpy_kj_per_mol": 30}
{"substituent": "hydroxymethyl", "molecule": "O=C(CC(F)(F)F)NCCO", "product": "NCCO + O=C(O)CC(F)(F)F", "reaction_enthalpy_kj_per_mol": 31}
{"substituent": "methylthio", "molecule": "CSCNC(=O)CC(F)(F)F", "product": "CSCN + O=C(O)CC(F)(F)F", "reaction_enthalpy_kj_per_mol": 31}
{"substituent": "methoxycarbonyl", "molecule": "COC(=O)CNC(=O)CC(F)(F)F", "product": "COC(=O)CN + O=C(O)CC(F)(F)F", "reaction_enthalpy_kj_per_mol": 31}
{"substituent": "formyl", "molecule": "O=CCNC(=O)CC(F)(F)F", "product": "NCC=O + O=C(O)CC(F)(F)F", "reaction_enthalpy_kj_per_mol": 32}
{"substituent": "vinyl", "molecule": "C=CCNC(=O)CC(F)(F)F", "product": "C=CCN + O=C(O)CC(F)(F)F", "reaction_enthalpy_kj_per_mol": 33}
{"substituent": "cyanomethyl", "molecule": "N#CCCNC(=O)CC(F)(F)F", "product": "N#CCCN + O=C(O)CC(F)(F)F", "reaction_enthalpy_kj_per_mol": 33}
{"substituent": "dimethylamino", "molecule": "CN(C)CNC(=O)CC(F)(F)F", "product": "CN(C)CN + O=C(O)CC(F)(F)F", "reaction_enthalpy_kj_per_mol": 34}
{"substituent": "phenyl", "molecule": "O=C(CC(F)(F)F)NCc1ccccc1", "product": "NCc1ccccc1 + O=C(O)CC(F)(F)F", "reaction_enthalpy_kj_per_mol": 35}
{"substituent": "amino", "molecule": "NCNC(=O)CC(F)(F)F", "product": "NCN + O=C(O)CC(F)(F)F", "reaction_enthalpy_kj_per_mol": 35}
{"substituent": "cyclopropyl", "molecule": "O=C(CC(F)(F)F)NCC1CC1", "product": "NCC1CC1 + O=C(O)CC(F)(F)F", "reaction_enthalpy_kj_per_mol": 35}
{"substituent": "H", "molecule": "CNC(=O)CC(F)(F)F", "product": "CN + O=C(O)CC(F)(F)F", "reaction_enthalpy_kj_per_mol": 35}
{"substituent": "acetyl", "molecule": "CC(=O)CNC(=O)CC(F)(F)F", "product": "CC(=O)CN + O=C(O)CC(F)(F)F", "reaction_enthalpy_kj_per_mol": 35}
{"substituent": "methyl", "molecule": "CCNC(=O)CC(F)(F)F", "product": "CCN + O=C(O)CC(F)(F)F", "reaction_enthalpy_kj_per_mol": 36}
{"substituent": "methoxymethyl", "molecule": "COCCNC(=O)CC(F)(F)F", "product": "COCCN + O=C(O)CC(F)(F)F", "reaction_enthalpy_kj_per_mol": 36}
{"substituent": "ethyl", "molecule": "CCCNC(=O)CC(F)(F)F", "product": "CCCN + O=C(O)CC(F)(F)F", "reaction_enthalpy_kj_per_mol": 37}
{"substituent": "benzyl", "molecule": "O=C(CC(F)(F)F)NCCc1ccccc1", "product": "NCCc1ccccc1 + O=C(O)CC(F)(F)F", "reaction_enthalpy_kj_per_mol": 39}
{"substituent": "aminomethyl", "molecule": "NCCNC(=O)CC(F)(F)F", "product": "NCCN + O=C(O)CC(F)(F)F", "reaction_enthalpy_kj_per_mol": 39}
{"substituent": "isopropyl", "molecule": "CC(C)CNC(=O)CC(F)(F)F", "product": "CC(C)CN + O=C(O)CC(F)(F)F", "reaction_enthalpy_kj_per_mol": 39}
{"substituent": "tert-butyl", "molecule": "CC(C)(C)CNC(=O)CC(F)(F)F", "product": "CC(C)(C)CN + O=C(O)CC(F)(F)F", "reaction_enthalpy_kj_per_mol": 40}